Calculated reaction enthalpies from bond strengths (gas phase, 298.15 K, bond dissociation enthalpies in kJ/mol, machine-learned potential, ±2 kJ/mol)

CCC(=O)C=CCSC + [H][H] → CS + CC=CC(=O)CC: ΔH -43.0 kJ/mol
  broken: S-C in CCC(=O)C=CCSC 236.6, H-H in [H][H] 435.4
  formed: S-H in CS 360.3, C-H in CC=CC(=O)CC 354.7

NC1CN(Cc2ccccc2)CCO1 + Cl → NCl + c1ccc(CN2CCOCC2)cc1: ΔH 149.9 kJ/mol
  broken: N-C in NC1CN(Cc2ccccc2)CCO1 381.3, Cl-H in Cl 431.1
  formed: N-Cl in NCl 256.4, C-H in c1ccc(CN2CCOCC2)cc1 406.1

O=Cc1coc(-c2ccccc2)n1 + Br → Brc1coc(-c2ccccc2)n1 + C=O: ΔH 76.0 kJ/mol
  broken: C-C in O=Cc1coc(-c2ccccc2)n1 436.9, Br-H in Br 364.7
  formed: C-Br in Brc1coc(-c2ccccc2)n1 357.1, C-H in C=O 368.5